Enthalpies of homolysis of NCC=CC(C=O)B(O)O, calculated (gas phase, 298.15 K, ±0.5 kcal/mol)

| bond | radicals formed | enthalpy of homolysis (kcal/mol) |
| --- | --- | --- |
| C-C | NCC=C[CH]B(O)O + formyl radical ([CH]=O) | 66.8 |
| C-N | amino radical ([NH2]) + [CH2]C=CC(C=O)B(O)O | 70.7 |
| C-H | N[CH]C=CC(C=O)B(O)O + hydrogen atom ([H]) | 77.9 |
| C-H | NCC=C[C](C=O)B(O)O + hydrogen atom ([H]) | 78.6 |
| C-B | NCC=C[CH]C=O + O[B]O | 84.5 |
| C-C | [CH]=CCN + O=C[CH]B(O)O | 88.7 |
| C-H | NCC=CC([C]=O)B(O)O + hydrogen atom ([H]) | 89.7 |
| C-C | [CH2]N + [CH]=CC(C=O)B(O)O | 93.7 |
| N-H | [NH]CC=CC(C=O)B(O)O + hydrogen atom ([H]) | 100.6 |
| C-H | NCC=[C]C(C=O)B(O)O + hydrogen atom ([H]) | 108.3 |
| C-H | NC[C]=CC(C=O)B(O)O + hydrogen atom ([H]) | 109.4 |
| O-H | NCC=CC(C=O)B([O])O + hydrogen atom ([H]) | 114.6 |
| B-O | NCC=CC([B]O)C=O + hydroxyl radical ([OH]) | 150.0 |